Computed enthalpies of isomers (gas phase, 298.15 K):

**C10H19NO2 (±0.6 kcal/mol)**

isomer	ΔH relative to the lowest isomer listed (kcal/mol)
CN(C[C@H]1CO1)C(=O)CC(C)(C)C	34.0
CCOCC[C@H]1CNC[C@H](C=O)C1	33.2
COCC[C@H](CC1CC1)NC(C)=O	33.1
C1CCO[C@H](O[C@H]2CCNC2)CC1	32.0
CC(C)(C)[C@]1(C(N)=O)CCCOC1	8.5
CC(=O)N[C@H]1CCC[C@@H](CO)CC1	3.8
COC(=O)[C@H]1CC[C@H](CN)[C@@H](C)C1	2.7
COC(=O)N1CC[C@H](C(C)(C)C)C1	0.0

**C13H11NOS (±0.3 kcal/mol)**

isomer	ΔH relative to the lowest isomer listed (kcal/mol)
NC(=O)/C=C\c1cccc(-c2cccs2)c1	3.5
NC(=O)/C=C/c1cccc(-c2cccs2)c1	0.0

**C16H32F3NOSi (±0.3 kcal/mol)**

isomer	ΔH relative to the lowest isomer listed (kcal/mol)
C[C@H]1CN[C@](C(C)(C)CCCO)([Si](C)(C)C)C[C@H]1C(F)(F)F	3.1
C[C@H]1CN[C@](C(C)(C)CCCO)([Si](C)(C)C)C[C@@H]1C(F)(F)F	1.3
C[C@H]1CN[C@@](C(C)(C)CCCO)([Si](C)(C)C)C[C@@H]1C(F)(F)F	0.0

**C6H6N2O6 (±0.6 kcal/mol)**

isomer	ΔH relative to the lowest isomer listed (kcal/mol)
COC(=O)[C@H]1C(=O)NC(=O)[C@@H]1[N+](=O)[O-]	2.9
CC(=O)O[C@H]1C(=O)NC(=O)[C@@H]1[N+](=O)[O-]	0.0

**C8H15NO2 (±0.2 kcal/mol)**

isomer	ΔH relative to the lowest isomer listed (kcal/mol)
COC/C=C\[C@H](C=O)N(C)C	1.0
COC/C=C/[C@H](C=O)N(C)C	0.0

**C6H11O2P (±0.4 kcal/mol)**

isomer	ΔH relative to the lowest isomer listed (kcal/mol)
COC(=C=O)CP(C)C	40.4
C=CC[P@H]CCC(=O)O	3.2
CP(C)CC(=O)/C=C\O	0.1
CC(=O)C(=O)CP(C)C	0.0

**C9H16NOP (±0.2 kcal/mol)**

isomer	ΔH relative to the lowest isomer listed (kcal/mol)
CO[C@H]1CC[C@@H](P(C)C)[C@H]1C#N	2.9
CO[C@H]1CC[C@H](P(C)C)[C@@H]1C#N	1.7
CO[C@H]1CC[C@H](P(C)C)[C@H]1C#N	0.8
CO[C@H]1CC[C@@H](P(C)C)[C@@H]1C#N	0.0

**C12H19F2N5OS (±0.3 kcal/mol)**

isomer	ΔH relative to the lowest isomer listed (kcal/mol)
CC(=O)N[C@H]1CC[C@H]([C@H](N)C(F)F)C[C@H]1Cc1nnns1	5.1
CC(=O)N[C@H]1CC[C@H]([C@@H](N)C(F)F)C[C@H]1Cc1nnns1	2.4
CC(=O)N[C@H]1CC[C@H]([C@H](N)C(F)F)C[C@@H]1Cc1nnns1	1.5
CC(=O)N[C@H]1CC[C@H]([C@@H](N)C(F)F)C[C@@H]1Cc1nnns1	0.0